Calculated forces (±0.00018 hartree/bohr), one bond to hydrogen stretched or pressed. Atoms in the order of the SMILES, hydrogens last

| molecule | bond | relaxed length (bohr) | length (bohr) | force on H, away from its neighbour (hartree/bohr) | energy above the relaxed shape (hartree) |
| --- | --- | --- | --- | --- | --- |
| c1csc([C@H]2N[C@H]2c2ccncc2)c1 | C14–H24 | 2.039 | 1.794 | 0.1322 | 0.0143 |
| O=CCSSCc1ccc(F)cc1 | C12–H21 | 2.040 | 2.448 | -0.0829 | 0.0207 |
| CC(=O)O/C=C/C=C/C=C\P(C)C | C1–H15 | 2.056 | 1.892 | 0.0735 | 0.0056 |
| C#C[C@H](O)CC(=O)CNC(C)=O | C1–H13 | 2.006 | 2.609 | -0.1071 | 0.0430 |
| C=CCC/N=C(\CCC(=O)O)OC | C4–H19 | 2.061 | 2.473 | -0.0752 | 0.0192 |
| C=CCC(=O)Cc1ccco1 | C8–H19 | 2.033 | 2.236 | -0.0560 | 0.0063 |
| CN(C)/C=C\C(N)=O | C5–H16 | 2.042 | 2.656 | -0.0921 | 0.0382 |